# Calculated reaction enthalpies from bond strengths (gas phase, 298.15 K, bond dissociation enthalpies in kcal/mol, ±0.5 kcal/mol)

CNc1nnc[nH]1 + chlorine (ClCl) → CNCl + Clc1nnc[nH]1; broken N-C in CNc1nnc[nH]1 108.4, Cl-Cl in chlorine (ClCl) 57.8; formed N-Cl in CNCl 59.5, C-Cl in Clc1nnc[nH]1 99.3; ΔH 166.2 - 158.8 = 7.4 kcal/mol

C#CCC(O)OC + bromine (BrBr) → COC(O)Br + C#CCBr; broken C-C in C#CCC(O)OC 78.5, Br-Br in bromine (BrBr) 46.0; formed C-Br in COC(O)Br 70.6, C-Br in C#CCBr 56.5; ΔH 124.5 - 127.1 = -2.6 kcal/mol

CC(O)CC#N + hydrogen peroxide (OO) → water (O) + CC(O)(O)CC#N; broken H-C in CC(O)CC#N 95.3, O-O in hydrogen peroxide (OO) 50.1; formed H-O in water (O) 118.6, C-O in CC(O)(O)CC#N 100.5; ΔH 145.4 - 219.1 = -73.7 kcal/mol